**Vibrations of C=C[C@@](O)(c1ccc2c(c1)CCS2)S(=O)(=O)[C@@H]1CCSC1, C15H18O3S3, computed (gas phase, harmonic)**

Harmonic vibrations (cm^-1): 30, 36, 40, 60, 69, 84, 119, 129, 153, 159, 163, 203, 231, 237, 254, 261, 276, 313, 318, 329, 368, 382, 426, 448, 478, 486, 491, 499, 533, 547, 564, 583, 621, 641, 688, 695, 706, 726, 738, 741, 793, 824, 840, 876, 882, 897, 903, 916, 928, 959, 977, 994, 1003, 1009, 1012, 1018, 1037, 1038, 1075, 1076, 1117, 1151, 1158, 1163, 1176, 1184, 1197, 1219, 1232, 1246, 1250, 1279, 1291, 1305, 1306, 1315, 1325, 1330, 1337, 1351, 1364, 1406, 1448, 1454, 1477, 1489, 1492, 1498, 1508, 1508, 1611, 1648, 1686, 3032, 3057, 3065, 3069, 3072, 3084, 3100, 3126, 3136, 3140, 3151, 3162, 3190, 3195, 3201, 3222, 3256, 3742
Zero-point energy: 810 kJ/mol
Entropy at 298.15 K (vibrations below 60 cm^-1 counted as 60): 614.4 J/(mol K)
Rotational constants (GHz): 0.325, 0.204, 0.149